**Addition of methanol to the carbonyl group with CO by substituent (calculated, isolated molecules, 298.15 K, ±1.8 kJ/mol)**

substituent,molecule,product,reaction enthalpy (kJ/mol)
H,CC([SiH3])CC=O,COC(O)CC(C)[SiH3],-50
cyclopropyl,O=CCC([SiH3])CC1CC1,COC(O)CC([SiH3])CC1CC1,-49
methyl,CCC([SiH3])CC=O,CCC([SiH3])CC(O)OC,-48
cyano,N#CCC([SiH3])CC=O,COC(O)CC([SiH3])CC#N,-47
4-nitrophenyl,O=CCC([SiH3])Cc1ccc([N+](=O)[O-])cc1,COC(O)CC([SiH3])Cc1ccc([N+](=O)[O-])cc1,-51
4-pyridyl,O=CCC([SiH3])Cc1ccncc1,COC(O)CC([SiH3])Cc1ccncc1,-48
benzyl,O=CCC([SiH3])CCc1ccccc1,COC(O)CC([SiH3])CCc1ccccc1,-48